## Bond dissociation enthalpies of CC(=O)C=C(C)CCO, computed (gas phase, 298.15 K, from a machine-learned potential, ±0.02 eV)

bond  radicals formed                               bond dissociation enthalpy (eV)
C-H   CC(=O)[C]=C(C)CCO + [H] (hydrogen atom)       4.733
O-H   CC(=O)C=C(C)CC[O] + [H] (hydrogen atom)       4.606
C-C   C[C]=CC(C)=O + [CH2]CO                        4.327
C-C   CC(=O)C=[C]CCO + [CH3] (methyl radical)       4.299
C-C   C[C]=O (acetyl radical) + [CH]=C(C)CCO        4.241
C-O   [CH2]CC(C)=CC(C)=O + [OH] (hydroxyl radical)  4.211
C-H   [CH2]C(=O)C=C(C)CCO + [H] (hydrogen atom)     4.160
C-H   CC(=O)C=C(C)C[CH]O + [H] (hydrogen atom)      4.009
C-H   CC(=O)C=C(C)[CH]CO + [H] (hydrogen atom)      3.833
C-H   [CH2]C(=CC(C)=O)CCO + [H] (hydrogen atom)     3.747
C-C   [CH3] (methyl radical) + CC(=C[C]=O)CCO       3.682
C-C   [CH2]C(C)=CC(C)=O + [CH2]O                    3.167